# Effects of one substituent (calculated, gas phase, 298.15 K, ±0.6 kcal/mol)

## Addition of methanol to the carbonyl group with CO

| substituent | molecule | product | reaction enthalpy (kcal/mol) |
| --- | --- | --- | --- |
| carboxy | O=C(O)CC(=O)C(F)(F)F | COC(O)(CC(=O)O)C(F)(F)F | -19.0 |
| cyano | N#CCC(=O)C(F)(F)F | COC(O)(CC#N)C(F)(F)F | -17.2 |
| phenoxy | O=C(COc1ccccc1)C(F)(F)F | COC(O)(COc1ccccc1)C(F)(F)F | -16.1 |
| methoxymethyl | COCCC(=O)C(F)(F)F | COCCC(O)(OC)C(F)(F)F | -14.7 |
| dimethylphosphino | CP(C)CC(=O)C(F)(F)F | COC(O)(CP(C)C)C(F)(F)F | -14.1 |

## Bond dissociation enthalpy

| substituent | molecule | product | bond dissociation enthalpy (kcal/mol) |
| --- | --- | --- | --- |
| carboxy | CC(CF)OC(=O)CC(=O)O | CC([CH]F)OC(=O)CC(=O)O + [H] | 99.7 |
| dimethylamino | CC(CF)OC(=O)CN(C)C | CC([CH]F)OC(=O)CN(C)C + [H] | 100.0 |
| acetyl | CC(=O)CC(=O)OC(C)CF | CC(=O)CC(=O)OC(C)[CH]F + [H] | 100.0 |
| carboxymethyl | CC(CF)OC(=O)CCC(=O)O | CC([CH]F)OC(=O)CCC(=O)O + [H] | 100.1 |
| 2-oxopropyl | CC(=O)CCC(=O)OC(C)CF | CC(=O)CCC(=O)OC(C)[CH]F + [H] | 100.4 |

## Deprotonation enthalpy

| substituent | molecule | product | deprotonation enthalpy (kcal/mol) |
| --- | --- | --- | --- |
| nitro | CS(=O)(=O)CNC(=O)NC[N+](=O)[O-] | CS(=O)(=O)[CH-]NC(=O)NC[N+](=O)[O-] | 347.3 |
| fluoro | CS(=O)(=O)CNC(=O)NCF | CS(=O)(=O)[CH-]NC(=O)NCF | 350.2 |
| methoxy | COCNC(=O)NCS(C)(=O)=O | COCNC(=O)N[CH-]S(C)(=O)=O | 353.3 |
| benzyl | CS(=O)(=O)CNC(=O)NCCc1ccccc1 | CS(=O)(=O)[CH-]NC(=O)NCCc1ccccc1 | 363.6 |
| isopropyl | CC(C)CNC(=O)NCS(C)(=O)=O | CC(C)CNC(=O)N[CH-]S(C)(=O)=O | 364.6 |